Geometry, calculated (gas phase, Å, at the energy minimum)

**CS[C@@H]1CN[C@](C(F)F)(N(C)C)[C@](OC(F)(F)F)(C(F)(F)F)C1, C11H16F8N2OS**

39
C11H16F8N2OS
H -1.42 1.09 3.39
H -3.16 -0.52 2.31
F 0.60 -3.32 -0.47
C 1.34 -0.67 0.15
F 0.35 -0.86 -3.78
F -2.51 0.34 -1.77
C 0.44 -1.61 -2.69
H 0.88 1.83 1.12
C -0.06 -1.06 -0.30
C 0.74 1.71 0.05
F -3.42 0.60 0.18
H 4.84 2.72 -0.74
S 3.43 1.03 0.12
H -2.47 1.69 2.09
H -2.83 -1.16 -0.52
C -2.50 -0.13 -0.49
N -1.21 0.01 1.65
C -2.16 -0.96 2.21
H 1.31 -0.60 1.24
H 1.76 0.63 -1.52
H 0.92 2.68 -0.42
H -0.74 2.04 2.07
C -0.28 -2.52 0.14
H 3.18 3.32 -0.65
C -1.11 0.05 0.20
C -1.47 1.29 2.32
O -0.26 -0.99 -1.72
H 2.06 -1.44 -0.12
H -2.25 -1.85 1.61
F 1.74 -1.77 -2.41
N -0.64 1.35 -0.24
F -1.50 -2.99 -0.17
F -0.05 -2.81 -2.99
F -0.10 -2.68 1.45
H 3.66 2.22 -1.96
H -0.84 1.46 -1.22
H -1.82 -1.26 3.20
C 3.80 2.46 -0.91
C 1.75 0.68 -0.43

Rotational constants (GHz): 0.277, 0.237, 0.188

**OB(O)[C@@H]1CC[C@@H]1c1ccc(F)cc1, C10H12BFO2**

26
C10H12BFO2
H 2.12 0.48 -1.40
H 0.81 1.77 -0.02
C -1.92 -0.02 0.85
H -0.26 0.32 -3.32
H 0.04 -1.35 1.36
H -1.47 -0.80 -1.56
C 0.71 -1.22 -1.26
C -1.36 1.56 2.54
C -0.56 -0.30 -1.24
C -0.28 2.01 1.80
H -2.57 -0.80 0.48
H -3.03 0.24 2.69
C 0.12 0.57 -2.33
H 2.98 -2.73 0.68
C -0.84 0.40 0.07
H 0.35 2.80 2.18
H 0.06 1.65 -2.20
B 1.40 -1.82 0.03
C 1.47 -0.12 -2.05
F -1.60 2.13 3.73
H 2.05 -0.45 -2.90
O 2.62 -2.39 -0.15
H 0.51 -2.05 -1.94
O 0.87 -1.83 1.29
C -0.03 1.42 0.56
C -2.19 0.56 2.09

Rotational constants (GHz): 1.188, 0.439, 0.382

**OB(O)[C@@H]1CC[C@H]1c1ccc(F)cc1, C10H12BFO2**

26
C10H12BFO2
H -1.07 -3.69 -1.40
C 3.27 0.42 0.36
C -0.34 0.18 -0.80
H 4.25 0.10 0.05
O -0.97 -2.74 -1.39
H -1.44 2.03 -0.40
C 1.87 1.56 1.97
H -2.46 -2.58 1.39
O -2.11 -3.03 0.62
C 3.11 1.14 1.53
C 0.86 0.53 0.01
H -0.22 1.59 1.54
H 2.24 -0.45 -1.31
H 1.79 2.12 2.89
C 2.13 0.12 -0.39
H -3.42 0.52 -0.57
C -1.50 -0.62 -0.14
F 4.20 1.43 2.26
H -2.68 -0.30 -1.96
H -1.60 -0.29 0.90
C -2.48 0.21 -1.02
H -0.03 -0.35 -1.70
C 0.75 1.26 1.20
C -1.37 1.27 -1.18
B -1.52 -2.18 -0.28
H -1.26 1.76 -2.15

Rotational constants (GHz): 1.276, 0.345, 0.318

**NC(=O)c1cnccc1O, C6H6N2O2**

16
C6H6N2O2
H 1.74 -1.25 2.32
C -0.13 0.07 -1.71
C -0.06 0.06 -0.23
H 1.68 -1.24 -1.21
N -1.13 0.74 -2.31
O 0.72 -0.52 -2.38
H -1.18 0.69 -3.31
C 0.98 -0.68 1.80
H 0.05 0.07 3.57
H -1.90 1.14 -1.80
C -0.95 0.77 0.58
O 1.86 -1.38 -0.26
N -0.93 0.78 1.91
C 0.95 -0.68 0.41
C 0.04 0.05 2.49
H -1.74 1.37 0.14

Rotational constants (GHz): 2.377, 1.242, 0.816